Relaxed molecules: calculated positions (Å); atoms in the order of the SMILES, hydrogens last

**COCC/N=C\OC(C)=O**

atom x y z
C1 -2.636 1.018 0.946
O2 -1.524 0.252 0.547
C3 -1.529 -1.019 1.156
C4 -0.249 -1.735 0.785
N5 0.875 -1.082 1.437
C6 1.620 -0.321 0.772
O7 1.460 -0.110 -0.587
C8 2.256 0.835 -1.174
C9 1.924 0.943 -2.629
O10 3.084 1.470 -0.585
H11 -2.641 1.172 2.028
H12 -2.564 1.981 0.448
H13 -3.575 0.534 0.657
H14 -2.392 -1.601 0.811
H15 -1.592 -0.916 2.245
H16 -0.305 -2.754 1.167
H17 -0.158 -1.768 -0.301
H18 2.445 0.219 1.211
H19 2.065 -0.023 -3.108
H20 0.876 1.217 -2.736
H21 2.560 1.690 -3.090

**NCC/C=C/CO**

atom x y z
N1 -0.423 -0.203 -2.570
C2 -1.574 -0.138 -1.680
C3 -1.329 -0.621 -0.245
C4 -0.343 0.243 0.473
C5 0.875 -0.143 0.860
C6 1.842 0.753 1.563
O7 2.160 0.275 2.865
H8 -0.133 -1.165 -2.692
H9 0.364 0.280 -2.155
H10 -2.375 -0.729 -2.124
H11 -1.925 0.895 -1.656
H12 -2.282 -0.615 0.292
H13 -0.970 -1.652 -0.266
H14 -0.643 1.273 0.653
H15 1.192 -1.168 0.699
H16 2.793 0.789 1.035
H17 1.441 1.770 1.607
H18 1.336 0.157 3.339

**N[C@H](C(=O)NCc1cccs1)c1ccccc1**

atom x y z
N1 0.451 -0.823 -2.003
C2 1.081 -0.060 -0.927
C3 0.245 -0.137 0.354
O4 0.747 0.067 1.447
N5 -1.064 -0.398 0.161
C6 -1.959 -0.566 1.290
C7 -1.886 -1.938 1.893
C8 -0.988 -2.391 2.819
C9 -1.152 -3.772 3.115
C10 -2.170 -4.343 2.404
S11 -2.932 -3.202 1.379
C12 1.234 1.395 -1.308
C13 0.361 2.009 -2.204
C14 0.508 3.357 -2.514
C15 1.521 4.105 -1.927
C16 2.387 3.499 -1.022
C17 2.245 2.152 -0.716
H18 0.898 -0.605 -2.885
H19 0.577 -1.814 -1.843
H20 2.065 -0.440 -0.643
H21 -1.341 -0.652 -0.773
H22 -2.972 -0.341 0.958
H23 -1.674 0.165 2.043
H24 -0.232 -1.751 3.247
H25 -0.548 -4.317 3.823
H26 -2.518 -5.360 2.438
H27 -0.434 1.432 -2.656
H28 -0.173 3.823 -3.215
H29 1.634 5.152 -2.170
H30 3.177 4.074 -0.559
H31 2.912 1.680 -0.007

**CC#C[SiH2]COC(C)=O**

atom x y z
C1 -1.542 3.986 -2.089
C2 -1.476 2.778 -1.278
C3 -1.426 1.771 -0.601
Si4 -1.290 0.253 0.386
C5 0.435 -0.440 0.116
O6 0.546 -1.645 0.899
C7 1.740 -2.268 0.815
C8 1.755 -3.506 1.659
O9 2.651 -1.861 0.144
H10 -2.343 3.910 -2.822
H11 -1.730 4.856 -1.464
H12 -0.605 4.141 -2.619
H13 -1.484 0.559 1.814
H14 -2.300 -0.727 -0.049
H15 1.203 0.271 0.425
H16 0.619 -0.665 -0.936
H17 1.554 -3.246 2.695
H18 0.969 -4.183 1.329
H19 2.722 -3.988 1.575